## Bonds broken and formed (calculated, isolated molecules, 298.15 K, bond dissociation enthalpies in kJ/mol, from a machine-learned potential, ±2 kJ/mol)

CCCCC(C)C(=O)O + chloromethane, CCl -> propane, CCC + CC(CCCl)C(=O)O; broken C-C in CCCCC(C)C(=O)O 371.6, C-Cl in chloromethane, CCl 349.7; formed C-C in propane, CCC 372.4, C-Cl in CC(CCCl)C(=O)O 358.5; ΔH 721.3 - 730.9 = -9.6 kJ/mol

CCCCC(C)C(C)C + hydrogen peroxide, OO -> ethanol, CCO + CC(C)C(C)CCO; broken C-C in CCCCC(C)C(C)C 369.1, O-O in hydrogen peroxide, OO 209.5; formed C-O in ethanol, CCO 392.7, C-O in CC(C)C(C)CCO 392.6; ΔH 578.6 - 785.3 = -206.7 kJ/mol